Reaction enthalpies from bond strengths (calculated, gas phase, 298.15 K, bond dissociation enthalpies in kJ/mol, ±1.9 kJ/mol)

NCC#CCCN + Br → NCBr + C#CCCN: ΔH 9 kJ/mol
  broken: C-C in NCC#CCCN 485, Br-H in Br 365
  formed: C-Br in NCBr 285, C-H in C#CCCN 556